# Calculated conformers (gas phase, atoms numbered as in the SMILES, hydrogens last, machine-learned potential, ±0.4 kJ/mol)

## C#CC[C@H](Br)CO

conformer: shape | energy above the lowest (kJ/mol)
1: C2-C3-C4-Br5 -172°; C3-C4-C6-O7 57°; C4-C6-O7-H14 64° | 0.00
2: C2-C3-C4-Br5 -65°; C3-C4-C6-O7 57°; C4-C6-O7-H14 63° | 3.95
3: C2-C3-C4-Br5 68°; C3-C4-C6-O7 -173°; C4-C6-O7-H14 -63° | 4.41
4: C2-C3-C4-Br5 -65°; C3-C4-C6-O7 -177°; C4-C6-O7-H14 -59° | 4.89
5: C2-C3-C4-Br5 74°; C3-C4-C6-O7 -55°; C4-C6-O7-H14 86° | 5.33

## c1csc(CCCc2ccnnc2)c1

1: S3-C4-C5-C6 59°; C4-C5-C6-C7 57°; C5-C6-C7-C8 59°; C6-C7-C8-C9 66° | 0.00
2: S3-C4-C5-C6 -56°; C4-C5-C6-C7 -58°; C5-C6-C7-C8 -58°; C6-C7-C8-C9 111° | 0.11
3: S3-C4-C5-C6 -60°; C4-C5-C6-C7 -60°; C5-C6-C7-C8 179°; C6-C7-C8-C9 -89° | 2.48
4: S3-C4-C5-C6 -117°; C4-C5-C6-C7 64°; C5-C6-C7-C8 65°; C6-C7-C8-C9 -112° | 2.81
5: S3-C4-C5-C6 -132°; C4-C5-C6-C7 62°; C5-C6-C7-C8 64°; C6-C7-C8-C9 -102° | 2.83

## O=C(O)[C@H]1CC[C@@H]1c1cccs1

1: O1-C2-O3-H13 0°; O1-C2-C4-C5 -88°; C6-C7-C8-C9 148° | 0.00
2: O1-C2-O3-H13 0°; O1-C2-C4-C5 -59°; C6-C7-C8-C9 134° | 0.21
3: O1-C2-O3-H13 0°; O1-C2-C4-C5 -60°; C6-C7-C8-C9 -9° | 2.07
4: O1-C2-O3-H13 0°; O1-C2-C4-C5 116°; C6-C7-C8-C9 0° | 5.71